Isomers, calculated (isolated molecules, 298.15 K)

C7H12ClNO2 (±0.02 eV):

| isomer | ΔH relative to the lowest isomer listed (eV) |
| --- | --- |
| O=[N+]([O-])CC[C@@H](Cl)C1CCC1 | 2.750 |
| COC(=O)C1CCN(Cl)CC1 | 0.359 |
| C=C[C@@H](CCl)OC(=O)CCN | 0.000 |

C6H11NOS (±0.008 eV):

| isomer | ΔH relative to the lowest isomer listed (eV) |
| --- | --- |
| CSC/C=N\CC(C)=O | 0.148 |
| CSC/C=N/CC(C)=O | 0.000 |

C9H12O3 (±0.01 eV):

| isomer | ΔH relative to the lowest isomer listed (eV) |
| --- | --- |
| C=CCCC(=O)/C=C(/O)C(C)=O | 0.365 |
| C=CCCC(=O)/C=C(\O)C(C)=O | 0.000 |

C11H11N3OS (±0.011 eV):

| isomer | ΔH relative to the lowest isomer listed (eV) |
| --- | --- |
| N#C[C@@]1(S)CC[C@@H]1CC(=O)c1ncccn1 | 0.051 |
| N#C[C@@]1(S)CC[C@H]1CC(=O)c1ncccn1 | 0.000 |

C12H20N2O3 (±0.03 eV):

| isomer | ΔH relative to the lowest isomer listed (eV) |
| --- | --- |
| CC[C@@H](N[C@H]1COC[C@H](OC)C1)c1ncco1 | 2.389 |
| COC(=O)[C@@H]1[C@@H]2NCC[C@@H]2CC[C@@H]1NC(C)=O | 0.000 |

C12H17ClF5NO3 (±0.014 eV):

| isomer | ΔH relative to the lowest isomer listed (eV) |
| --- | --- |
| C[C@@]12CCC[C@@](F)(OC(F)(F)F)O[C@@](O)(Cl)[C@]1(F)CCNC2 | 0.102 |
| C[C@@]12CCC[C@](F)(OC(F)(F)F)O[C@@](O)(Cl)[C@@]1(F)CCNC2 | 0.078 |
| C[C@@]12CCC[C@@](F)(OC(F)(F)F)O[C@](O)(Cl)[C@@]1(F)CCNC2 | 0.056 |
| C[C@@]12CCC[C@@](F)(OC(F)(F)F)O[C@@](O)(Cl)[C@@]1(F)CCNC2 | 0.000 |